Electron affinities of radicals (calculated, gas phase, 298.15 K, machine-learned potential, ±0.02 eV)

radical,anion,electron affinity (eV)
[CH2]C(=O)C=C=CC=C,C=CC=C=CC([CH2-])=O,2.019
[O]CCC(F)(F)F,[O-]CCC(F)(F)F,2.250
CSCCCCC[S],CSCCCCC[S-],2.250